Geometry (computed, isolated molecules, Å, at the energy minimum)

NC(=O)c1ccc2scnc2n1, C7H5N3OS

17
NC(=O)c1ccc2scnc2n1
S 1.7670 1.5393 -2.4997
H 0.4961 3.0131 -0.0804
C 0.6181 -0.2546 -1.0707
C -1.3218 -0.7395 1.9697
C -0.3708 1.3136 0.9155
C 1.7718 -0.1503 -2.9223
C -0.5444 -0.0759 0.8630
N 1.1607 -0.9632 -2.1279
H -1.0092 -2.5303 1.0515
C 0.3410 1.9441 -0.0865
C 0.8458 1.1355 -1.1019
N -0.0686 -0.8582 -0.1005
O -1.7902 -0.0914 2.8888
N -1.4385 -2.0747 1.8367
H -1.9304 -2.5896 2.5416
H 2.2754 -0.4704 -3.8219
H -0.8018 1.8526 1.7448

Rotational constants (GHz): 2.374, 0.513, 0.422

Fc1ccc([C@@H]2C=C[C@H](C(F)(F)F)C=C2)cc1, C13H10F4

27
Fc1ccc([C@@H]2C=C[C@H](C(F)(F)F)C=C2)cc1
H -4.3084 -0.1079 2.1369
F 4.2543 -0.4681 -0.7469
C -1.1109 0.9265 2.5947
C 0.3430 -1.6178 -0.6264
H 0.0450 -2.5156 -0.0989
C -2.4550 0.6920 2.8306
H 1.3311 1.6207 -2.5814
C 2.1179 -0.2631 -1.7315
C -0.7344 -0.6025 -0.8737
C 1.6141 -1.4675 -0.9925
H -0.9563 1.3341 -1.9074
C -1.3523 -0.1470 0.4378
F 2.8641 0.8594 0.2253
C -3.2650 0.0542 1.9122
C 1.0399 0.7367 -2.0298
C 3.2530 0.3935 -0.9660
H 0.4831 0.6752 1.1876
C -0.2274 0.5734 -1.6564
F -2.9889 1.1006 3.9940
H -1.5344 -1.0812 -1.4487
H -3.3195 -0.8662 -0.0206
C -0.5655 0.5018 1.3910
F 3.7649 1.4264 -1.6474
H -0.5156 1.4293 3.3422
H 2.5854 -0.5829 -2.6691
C -2.6993 -0.3643 0.7106
H 2.3370 -2.2397 -0.7661

Rotational constants (GHz): 1.038, 0.235, 0.214